Computed vibrations (gas phase, harmonic)

NS(=O)(=O)c1ccc(N[C@H]2CCC[C@H]3COCC[C@H]32)o1, C13H20N2O4S

Frequencies (harmonic, cm-1): 24, 29, 54, 62, 89, 106, 138, 162, 170, 186, 198, 248, 290, 314, 327, 338, 355, 357, 382, 393, 400, 445, 481, 515, 520, 538, 577, 586, 620, 635, 646, 658, 698, 702, 748, 756, 810, 850, 866, 878, 881, 883, 888, 921, 958, 962, 971, 997, 1004, 1018, 1030, 1046, 1067, 1098, 1100, 1104, 1113, 1124, 1139, 1167, 1173, 1202, 1225, 1234, 1239, 1266, 1269, 1278, 1300, 1324, 1327, 1335, 1348, 1354, 1366, 1375, 1384, 1389, 1392, 1408, 1410, 1413, 1420, 1428, 1488, 1492, 1493, 1502, 1516, 1517, 1527, 1577, 1592, 1654, 3007, 3013, 3015, 3018, 3026, 3030, 3038, 3044, 3046, 3064, 3088, 3089, 3101, 3105, 3116, 3265, 3278, 3491, 3533, 3649
Zero-point energy: 884.4 kJ/mol
Entropy at 298.15 K (vibrations below 60 cm^-1 counted as 60): 571.9 J/(mol K)
Rotational constants (GHz): 0.707, 0.161, 0.148

NS(=O)(=O)c1ccc(N[C@H]2CCC[C@@H]3COCC[C@@H]32)o1, C13H20N2O4S

Frequencies (harmonic, cm-1): 19, 30, 48, 67, 90, 108, 139, 164, 169, 189, 216, 242, 263, 300, 310, 343, 354, 379, 395, 404, 417, 449, 459, 493, 509, 529, 537, 568, 581, 626, 638, 648, 683, 702, 746, 774, 781, 855, 864, 875, 880, 885, 887, 930, 942, 960, 975, 998, 1017, 1027, 1031, 1042, 1065, 1075, 1093, 1095, 1121, 1149, 1160, 1173, 1191, 1194, 1218, 1231, 1239, 1246, 1265, 1273, 1291, 1307, 1316, 1335, 1347, 1349, 1356, 1378, 1382, 1391, 1393, 1399, 1412, 1415, 1417, 1427, 1483, 1489, 1499, 1501, 1510, 1511, 1530, 1582, 1591, 1644, 2977, 2980, 3000, 3013, 3014, 3032, 3035, 3039, 3051, 3077, 3083, 3088, 3096, 3098, 3109, 3268, 3279, 3543, 3599, 3661
Zero-point energy: 883.0 kJ/mol
Entropy at 298.15 K (vibrations below 60 cm^-1 counted as 60): 573.5 J/(mol K)
Rotational constants (GHz): 0.661, 0.141, 0.136

NS(=O)(=O)c1ccc(NCc2cncc(/C=N/O)n2)cn1, C11H12N6O3S

Frequencies (harmonic, cm-1): 18, 20, 38, 50, 58, 81, 101, 118, 148, 152, 164, 198, 198, 230, 264, 307, 355, 366, 380, 386, 414, 424, 436, 452, 462, 488, 501, 535, 555, 580, 587, 600, 631, 641, 668, 730, 760, 768, 813, 853, 875, 900, 903, 909, 958, 972, 984, 987, 1025, 1033, 1036, 1039, 1088, 1134, 1141, 1164, 1193, 1197, 1212, 1251, 1266, 1268, 1283, 1311, 1322, 1332, 1382, 1409, 1421, 1435, 1458, 1488, 1504, 1518, 1534, 1583, 1589, 1616, 1624, 1637, 1678, 2968, 3045, 3147, 3177, 3182, 3186, 3209, 3226, 3549, 3575, 3669, 3835
Zero-point energy: 639.7 kJ/mol
Entropy at 298.15 K (vibrations below 60 cm^-1 counted as 60): 606.0 J/(mol K)
Rotational constants (GHz): 0.778, 0.085, 0.078

NS(=O)(=O)c1ccc(NO)c2c1[C@H](/C(=N\O)OC(F)(F)F)CC2, C11H12F3N3O5S

Frequencies (harmonic, cm-1): 20, 32, 39, 61, 82, 99, 106, 117, 141, 146, 170, 180, 191, 207, 239, 262, 274, 285, 311, 324, 340, 375, 388, 398, 415, 436, 440, 456, 488, 514, 521, 538, 548, 563, 601, 620, 628, 648, 658, 687, 691, 717, 740, 794, 812, 836, 857, 886, 900, 924, 938, 958, 982, 1000, 1026, 1039, 1062, 1081, 1094, 1155, 1171, 1186, 1198, 1212, 1240, 1243, 1256, 1276, 1282, 1299, 1309, 1322, 1336, 1353, 1364, 1396, 1406, 1418, 1444, 1486, 1495, 1505, 1515, 1586, 1640, 1643, 1734, 3036, 3069, 3086, 3124, 3144, 3212, 3234, 3518, 3518, 3656, 3822, 3834
Zero-point energy: 655.6 kJ/mol
Entropy at 298.15 K (vibrations below 60 cm^-1 counted as 60): 630.2 J/(mol K)
Rotational constants (GHz): 0.271, 0.228, 0.156

NS(=O)(=O)c1ccc(NS(=O)(=O)[C@H]2COCSC2)c2onnc12, C10H12N4O6S3

Frequencies (harmonic, cm-1): 8, 18, 32, 44, 66, 95, 112, 134, 139, 172, 197, 206, 212, 217, 233, 243, 260, 283, 323, 334, 359, 382, 398, 407, 417, 437, 457, 494, 501, 517, 520, 541, 563, 574, 576, 612, 618, 639, 664, 684, 727, 764, 772, 788, 845, 858, 866, 888, 900, 904, 960, 961, 970, 985, 1001, 1072, 1086, 1087, 1114, 1132, 1169, 1190, 1201, 1203, 1229, 1260, 1272, 1283, 1290, 1317, 1330, 1343, 1359, 1360, 1401, 1414, 1424, 1430, 1459, 1477, 1479, 1501, 1507, 1548, 1584, 1646, 1660, 3015, 3016, 3053, 3070, 3108, 3134, 3145, 3215, 3227, 3547, 3575, 3669
Zero-point energy: 648.9 kJ/mol
Entropy at 298.15 K (vibrations below 60 cm^-1 counted as 60): 628.9 J/(mol K)
Rotational constants (GHz): 0.358, 0.113, 0.108

NS(=O)(=O)c1ccc(Nc2cnncn2)cc1, C9H9N5O2S

Frequencies (harmonic, cm-1): 17, 32, 42, 86, 93, 156, 175, 183, 216, 235, 303, 369, 380, 389, 395, 414, 456, 492, 528, 539, 553, 570, 611, 633, 655, 709, 721, 729, 791, 831, 843, 865, 894, 901, 927, 972, 989, 991, 999, 1034, 1056, 1092, 1126, 1138, 1193, 1203, 1211, 1255, 1287, 1305, 1332, 1346, 1398, 1414, 1435, 1465, 1534, 1565, 1590, 1594, 1618, 1650, 1653, 3164, 3171, 3202, 3209, 3215, 3264, 3541, 3622, 3657
Zero-point energy: 497.8 kJ/mol
Entropy at 298.15 K (vibrations below 60 cm^-1 counted as 60): 510.7 J/(mol K)
Rotational constants (GHz): 1.619, 0.161, 0.151